**Calculated tautomeric equilibria (gas phase, 298.15 K, ±1.9 kJ/mol)**

tautomer A              tautomer B              ΔH (A to B) (kJ/mol)  ΔG (A to B) (kJ/mol)
COC(O)=C1CC(CO)N1       COC(=O)C1CC(CO)N1       -127.8                -125.0
COC(O)=C1CC(Cl)C1       COC(=O)C1CC(Cl)C1       -127.1                -123.5
COC(O)=C1CC(O)(F)NCC1F  COC(=O)C1CC(O)(F)NCC1F  -112.5                -110.6